Bonds broken and formed, computed (gas phase, 298.15 K, bond dissociation enthalpies in kJ/mol, from a machine-learned potential, ±2 kJ/mol)

COCOC(=O)c1cccc(O)c1 + hydrogen chloride, Cl → chloromethane, CCl + O=C(OCO)c1cccc(O)c1: ΔH -21.6 kJ/mol
  broken: C-O in COCOC(=O)c1cccc(O)c1 347.0, Cl-H in hydrogen chloride, Cl 431.1
  formed: C-Cl in chloromethane, CCl 349.7, O-H in O=C(OCO)c1cccc(O)c1 450.0